# Calculated conformers of CNc1cc([P@@](C)CC(C)(C)CC(=O)O)cc(S(N)(=O)=O)c1 (isolated molecules, atoms numbered as in the SMILES, hydrogens last, machine-learned potential, ±0.1 kcal/mol)

conformer  shape                                                                                        relative energy (kcal/mol)
1          C1-N2-C3-C4 16°; C4-C5-P6-C7 126°; C5-P6-C8-C9 83°; P6-C8-C9-C10 -70°; C8-C9-C12-C13 57°     0.00
2          C1-N2-C3-C4 -167°; C4-C5-P6-C7 126°; C5-P6-C8-C9 89°; P6-C8-C9-C10 -59°; C8-C9-C12-C13 -67°  0.67
3          C1-N2-C3-C4 -165°; C4-C5-P6-C7 7°; C5-P6-C8-C9 157°; P6-C8-C9-C10 52°; C8-C9-C12-C13 -64°    1.24
4          C1-N2-C3-C4 -167°; C4-C5-P6-C7 129°; C5-P6-C8-C9 160°; P6-C8-C9-C10 60°; C8-C9-C12-C13 -61°  1.31
5          C1-N2-C3-C4 -167°; C4-C5-P6-C7 93°; C5-P6-C8-C9 161°; P6-C8-C9-C10 -68°; C8-C9-C12-C13 53°   2.87